**Reaction thermochemistry, computed (gas phase, 298.15 K, ±0.5 kcal/mol)**

reaction: heat of reaction (kcal/mol), ΔG (kcal/mol)
CC(N)CCl + ClCl (chlorine) -> CC(N)C(Cl)Cl + Cl (hydrogen chloride): -27.7, -27.0